Computed proton affinities of NCc1cc(C(F)(F)F)no1 (gas phase, 298.15 K, machine-learned potential, ±0.5 kcal/mol)

| ion formed | atom | proton affinity (kcal/mol) |
| --- | --- | --- |
| [NH3+]Cc1cc(C(F)(F)F)no1 | N | 205.5 |
| NCc1cc(C(F)(F)F)[nH+]o1 | N | 200.1 |